Computed effects of one substituent (isolated molecules, 298.15 K, ±2 kJ/mol):

Bond dissociation enthalpy

substituent	molecule	product	bond dissociation enthalpy (kJ/mol)
vinyl	C=CCNS(=O)(=O)c1cccc(C(C)=O)c1	[CH2]C=C + CC(=O)c1cccc(S([NH])(=O)=O)c1	314
cyano	CC(=O)c1cccc(S(=O)(=O)NCC#N)c1	CC(=O)c1cccc(S([NH])(=O)=O)c1 + [CH2]C#N	330
methoxycarbonyl	COC(=O)CNS(=O)(=O)c1cccc(C(C)=O)c1	[CH2]C(=O)OC + CC(=O)c1cccc(S([NH])(=O)=O)c1	363
bromo	CC(=O)c1cccc(S(=O)(=O)NCBr)c1	CC(=O)c1cccc(S([NH])(=O)=O)c1 + [CH2]Br	378
isopropyl	CC(=O)c1cccc(S(=O)(=O)NCC(C)C)c1	CC(=O)c1cccc(S([NH])(=O)=O)c1 + [CH2]C(C)C	379
cyclopropyl	CC(=O)c1cccc(S(=O)(=O)NCC2CC2)c1	CC(=O)c1cccc(S([NH])(=O)=O)c1 + [CH2]C1CC1	368
formyl	CC(=O)c1cccc(S(=O)(=O)NCC=O)c1	CC(=O)c1cccc(S([NH])(=O)=O)c1 + [CH2]C=O	346
fluoro	CC(=O)c1cccc(S(=O)(=O)NCF)c1	CC(=O)c1cccc(S([NH])(=O)=O)c1 + [CH2]F	400
aminomethyl	CC(=O)c1cccc(S(=O)(=O)NCCN)c1	CC(=O)c1cccc(S([NH])(=O)=O)c1 + [CH2]CN	386
carbamoyl	CC(=O)c1cccc(S(=O)(=O)NCC(N)=O)c1	CC(=O)c1cccc(S([NH])(=O)=O)c1 + [CH2]C(N)=O	368
methylsulfonyl	CC(=O)c1cccc(S(=O)(=O)NCS(C)(=O)=O)c1	CC(=O)c1cccc(S([NH])(=O)=O)c1 + [CH2]S(C)(=O)=O	382
amino	CC(=O)c1cccc(S(=O)(=O)NCN)c1	CC(=O)c1cccc(S([NH])(=O)=O)c1 + [CH2]N	355
methoxy	COCNS(=O)(=O)c1cccc(C(C)=O)c1	[CH2]OC + CC(=O)c1cccc(S([NH])(=O)=O)c1	376
H	CNS(=O)(=O)c1cccc(C(C)=O)c1	[CH3] + CC(=O)c1cccc(S([NH])(=O)=O)c1	371
carboxy	CC(=O)c1cccc(S(=O)(=O)NCC(=O)O)c1	CC(=O)c1cccc(S([NH])(=O)=O)c1 + [CH2]C(=O)O	358
trifluoromethyl	CC(=O)c1cccc(S(=O)(=O)NCC(F)(F)F)c1	CC(=O)c1cccc(S([NH])(=O)=O)c1 + [CH2]C(F)(F)F	374
methyl	CCNS(=O)(=O)c1cccc(C(C)=O)c1	[CH2]C + CC(=O)c1cccc(S([NH])(=O)=O)c1	375
ethyl	CCCNS(=O)(=O)c1cccc(C(C)=O)c1	[CH2]CC + CC(=O)c1cccc(S([NH])(=O)=O)c1	377
tert-butyl	CC(=O)c1cccc(S(=O)(=O)NCC(C)(C)C)c1	CC(=O)c1cccc(S([NH])(=O)=O)c1 + [CH2]C(C)(C)C	382
acetamido	CC(=O)NCNS(=O)(=O)c1cccc(C(C)=O)c1	[CH2]NC(C)=O + CC(=O)c1cccc(S([NH])(=O)=O)c1	366

substituent	molecule	product	bond dissociation enthalpy (kJ/mol)
sulfooxy	CC(=O)COS(=O)(=O)O	C[C]=O + [CH2]OS(=O)(=O)O	366
phosphono	CC(=O)CP(=O)(O)O	C[C]=O + [CH2]P(=O)(O)O	358
cyclobutyl	CC(=O)CC1CCC1 ((2-oxopropyl)cyclobutane)	C[C]=O + [CH2]C1CCC1	346
difluoromethyl	CC(=O)CC(F)F	C[C]=O + [CH2]C(F)F	354
vinyl	C=CCC(C)=O	[CH2]C=C + C[C]=O	286
dimethylphosphoryl	CC(=O)CP(C)(C)=O	C[C]=O + [CH2]P(C)(C)=O	357
oxiranyl	CC(=O)CC1CO1 ((2-oxopropyl)oxirane)	C[C]=O + [CH2]C1CO1	337
nitroamino	CC(=O)CN[N+](=O)[O-]	C[C]=O + [CH2]N[N+](=O)[O-]	325
silyl	CC(=O)C[SiH3]	C[C]=O + [CH2][SiH3]	345
2-hydroxyethyl	CC(=O)CCCO	C[C]=O + [CH2]CCO	357
phenoxy	CC(=O)COc1ccccc1	C[C]=O + [CH2]Oc1ccccc1	336
cyano	CC(=O)CC#N	C[C]=O + [CH2]C#N	312
azidocarbonyl	CC(=O)CC(=O)N=[N+]=[N-]	C[C]=O + [CH2]C(=O)N=[N+]=[N-]	321
chloromethyl	CC(=O)CCCl	C[C]=O + [CH2]CCl	348
4-aminophenyl	CC(=O)Cc1ccc(N)cc1	C[C]=O + [CH2]c1ccc(N)cc1	295
tert-butyl	CC(=O)CC(C)(C)C	C[C]=O + [CH2]C(C)(C)C	348
trifluoromethyl	CC(=O)CC(F)(F)F	C[C]=O + [CH2]C(F)(F)F	348
4-fluorophenyl	CC(=O)Cc1ccc(F)cc1	C[C]=O + [CH2]c1ccc(F)cc1	298
ethyl	CCCC(C)=O	[CH2]CC + C[C]=O	350
bromo	CC(=O)CBr	C[C]=O + [CH2]Br	338

Deprotonation enthalpy

substituent	molecule	product	deprotonation enthalpy (kJ/mol)
nitro	CC(CCC#N)[N+](=O)[O-]	C[C-](CCC#N)[N+](=O)[O-]	1443
carbamoyl	CC(CCC#N)C(N)=O	C[C-](CCC#N)C(N)=O	1531
formyl	CC(C=O)CCC#N	C[C-](C=O)CCC#N	1477
methoxycarbonyl	COC(=O)C(C)CCC#N	COC(=O)[C-](C)CCC#N	1513
carboxy	CC(CCC#N)C(=O)O	C[C-](CCC#N)C(=O)O	1500
acetyl	CC(=O)C(C)CCC#N	CC(=O)[C-](C)CCC#N	1498
cyano	CC(C#N)CCC#N	C[C-](C#N)CCC#N	1527
methylsulfonyl	CC(CCC#N)S(C)(=O)=O	C[C-](CCC#N)S(C)(=O)=O	1505